Relaxed molecules: calculated positions (Å); atoms in the order of the SMILES, hydrogens last

atom x y z
C1 2.124 0.213 4.349
C2 0.960 0.778 3.672
C3 -0.015 1.252 3.142
N4 -1.085 1.746 2.489
C5 -1.414 1.463 1.171
S6 -2.777 2.168 0.540
N7 -0.539 0.628 0.588
C8 -0.469 0.085 -0.713
C9 -1.411 0.283 -1.719
C10 -1.229 -0.318 -2.959
C11 -0.125 -1.123 -3.228
N12 0.074 -1.673 -4.498
C13 0.815 -1.314 -2.213
C14 0.642 -0.717 -0.977
H15 2.218 -0.849 4.132
H16 3.042 0.713 4.049
H17 2.014 0.323 5.427
H18 -1.723 2.372 2.949
H19 0.224 0.343 1.187
H20 -2.274 0.898 -1.535
H21 -1.967 -0.151 -3.733
H22 0.620 -2.519 -4.498
H23 -0.776 -1.796 -5.025
H24 1.689 -1.926 -2.395
H25 1.382 -0.879 -0.203

Bonds of each atom but hydrogen, with their lengths:
C1: C2 1.460, H15 1.088, H16 1.088, H17 1.089
C2: C1 1.460, C3 1.207
C3: C2 1.207, N4 1.347
N4: C3 1.347, C5 1.388, H18 1.005
C5: N4 1.388, S6 1.659, N7 1.343
S6: C5 1.659
N7: C5 1.343, C8 1.412, H19 1.011
C8: N7 1.412, C9 1.392, C14 1.395
C9: C8 1.392, C10 1.390, H20 1.076
C10: C9 1.390, C11 1.393, H21 1.082
C11: C10 1.393, N12 1.398, C13 1.397
N12: C11 1.398, H22 1.007, H23 1.008
C13: C11 1.397, C14 1.383, H24 1.082
C14: C8 1.395, C13 1.383, H25 1.083

Double bond: C5=S6
Triple bond: C2#C3
Aromatic bonds: C8:C9, C8:C14, C9:C10, C10:C11, C11:C13, C13:C14

SMILES: CC#CNC(=S)Nc1ccc(N)cc1

---

atom x y z
C1 -0.719 -1.648 -3.537
C2 -0.249 -0.893 -2.328
C3 0.229 0.412 -2.427
C4 0.675 1.098 -1.305
C5 0.637 0.509 -0.039
C6 1.114 1.271 1.121
C7 0.612 1.263 2.370
C8 -0.603 0.574 2.767
N9 -1.036 0.418 3.966
O10 -0.139 0.936 4.910
C11 0.177 -0.809 0.059
C12 -0.260 -1.493 -1.067
H13 -0.093 -2.522 -3.717
H14 -0.687 -1.022 -4.427
H15 -1.742 -1.999 -3.406
H16 0.257 0.896 -3.395
H17 1.049 2.109 -1.407
H18 1.961 1.921 0.933
H19 1.100 1.852 3.132
H20 -1.271 0.176 2.015
H21 -0.600 0.773 5.734
H22 0.192 -1.311 1.016
H23 -0.605 -2.514 -0.968

Bonds of each atom but hydrogen, with their lengths:
C1: C2 1.501, H13 1.090, H14 1.089, H15 1.089
C2: C1 1.501, C3 1.393, C12 1.397
C3: C2 1.393, C4 1.389, H16 1.083
C4: C3 1.389, C5 1.397, H17 1.083
C5: C4 1.397, C6 1.468, C11 1.399
C6: C5 1.468, C7 1.346, H18 1.084
C7: C6 1.346, C8 1.452, H19 1.080
C8: C7 1.452, N9 1.284, H20 1.082
N9: C8 1.284, O10 1.401
O10: N9 1.401, H21 0.958
C11: C5 1.399, C12 1.388, H22 1.081
C12: C2 1.397, C11 1.388, H23 1.082

Double bonds: C6=C7, C8=N9
Aromatic bonds: C2:C3, C2:C12, C3:C4, C4:C5, C5:C11, C11:C12

SMILES: Cc1ccc(/C=C\C=N/O)cc1

---

atom x y z
C1 -1.487 -1.564 -2.168
P2 -1.161 -1.240 -0.389
C3 -2.249 0.229 -0.195
C4 0.497 -0.440 -0.578
C5 1.292 -0.339 0.729
C6 2.696 0.101 0.398
O7 3.253 1.060 0.879
C8 0.658 0.557 1.784
N9 0.429 1.900 1.260
H10 -0.844 -2.369 -2.520
H11 -2.523 -1.881 -2.293
H12 -1.315 -0.676 -2.778
H13 -3.285 -0.091 -0.308
H14 -2.025 0.994 -0.938
H15 -2.133 0.667 0.795
H16 1.053 -1.066 -1.283
H17 0.386 0.550 -1.024
H18 1.384 -1.351 1.143
H19 3.214 -0.522 -0.355
H20 -0.304 0.127 2.069
H21 1.294 0.543 2.675
H22 1.317 2.381 1.194
H23 -0.145 2.430 1.901

Bonds of each atom but hydrogen, with their lengths:
C1: P2 1.837, H10 1.089, H11 1.091, H12 1.091
P2: C1 1.837, C3 1.838, C4 1.851
C3: P2 1.838, H13 1.090, H14 1.090, H15 1.089
C4: P2 1.851, C5 1.533, H16 1.095, H17 1.091
C5: C4 1.533, C6 1.508, C8 1.522, H18 1.097
C6: C5 1.508, O7 1.209, H19 1.106
O7: C6 1.209
C8: C5 1.522, N9 1.460, H20 1.092, H21 1.095
N9: C8 1.460, H22 1.012, H23 1.011

Double bond: C6=O7

SMILES: CP(C)C[C@@H](C=O)CN